# Conformers, computed (gas phase, atoms numbered as in the SMILES, hydrogens last, machine-learned potential, ±0.4 kJ/mol)

## C[S@@](=O)[C@H](O)C(=O)C[N+](=O)[O-]

conformer,shape,relative energy (kJ/mol)
1,C1-S2-C4-O5 74°; S2-C4-O5-H16 -114°; S2-C4-C6-O7 112°; C4-C6-C8-N9 162°; C6-C8-N9-O10 108°; hydrogen bond O5-H···O7 2.01 Å,0.0
2,C1-S2-C4-O5 -78°; S2-C4-O5-H16 -25°; S2-C4-C6-O7 -54°; C4-C6-C8-N9 58°; C6-C8-N9-O10 24°; hydrogen bond O5-H···O3 1.87 Å,4.6
3,C1-S2-C4-O5 -151°; S2-C4-O5-H16 37°; S2-C4-C6-O7 -75°; C4-C6-C8-N9 -176°; C6-C8-N9-O10 88°; hydrogen bond O5-H···O3 2.03 Å,4.7

## C[S@@](=O)[C@H](O)C(=O)Cc1ccc(C(F)(F)F)cc1

conformer,shape,relative energy (kJ/mol)
1,C1-S2-C4-O5 69°; S2-C4-O5-H23 -115°; S2-C4-C6-O7 111°; C4-C6-C8-C9 -59°; C6-C8-C9-C10 103°; hydrogen bond O5-H···O7 1.97 Å,0.0
2,C1-S2-C4-O5 71°; S2-C4-O5-H23 -115°; S2-C4-C6-O7 110°; C4-C6-C8-C9 134°; C6-C8-C9-C10 74°; hydrogen bond O5-H···O7 1.99 Å,2.8
3,C1-S2-C4-O5 71°; S2-C4-O5-H23 -115°; S2-C4-C6-O7 111°; C4-C6-C8-C9 132°; C6-C8-C9-C10 -105°; hydrogen bond O5-H···O7 1.99 Å,2.8
4,C1-S2-C4-O5 72°; S2-C4-O5-H23 -114°; S2-C4-C6-O7 110°; C4-C6-C8-C9 133°; C6-C8-C9-C10 74°; hydrogen bond O5-H···O7 1.99 Å,2.8

## C[S@@](=O)[C@H](O)C(=O)Cc1ccc(N)cc1

conformer,shape,relative energy (kJ/mol)
1,C1-S2-C4-O5 71°; S2-C4-O5-H20 -115°; S2-C4-C6-O7 111°; C4-C6-C8-C9 -61°; C6-C8-C9-C10 100°; hydrogen bond O5-H···O7 1.96 Å,0.0
2,C1-S2-C4-O5 73°; S2-C4-O5-H20 -116°; S2-C4-C6-O7 112°; C4-C6-C8-C9 131°; C6-C8-C9-C10 -106°; hydrogen bond O5-H···O7 1.97 Å,4.7
3,C1-S2-C4-O5 74°; S2-C4-O5-H20 -117°; S2-C4-C6-O7 113°; C4-C6-C8-C9 126°; C6-C8-C9-C10 69°; hydrogen bond O5-H···O7 1.96 Å,5.1
4,C1-S2-C4-O5 -147°; S2-C4-O5-H20 35°; S2-C4-C6-O7 -79°; C4-C6-C8-C9 -73°; C6-C8-C9-C10 -74°; hydrogen bond O5-H···O3 1.99 Å,7.0